Geometry and vibrations of CCO[C@](C)(CC(C)(C)CCl)[C@]12CCNC[C@@H]1CC[C@H](C)C2, C19H36ClNO, computed (gas phase, Å, at the energy minimum):

58
C19H36ClNO
C -0.8193 2.0354 3.4761
H -1.0064 -3.3639 2.1968
H -3.1609 0.8322 0.1127
C -0.1345 -0.6216 -0.5976
H 0.6903 3.6609 1.8847
H -2.3391 -1.7273 0.8690
H 4.6145 -1.2852 -0.1329
H 3.8976 -0.3095 -1.4202
C -0.6012 2.0228 -0.7360
C 2.4438 -1.3294 -0.1816
H 2.3850 -2.1859 -2.1754
H 1.4735 -2.4539 1.4011
H -1.9581 -2.6220 -0.6094
C -1.0270 0.6299 -0.1868
H -1.5110 0.6511 -3.3198
C -2.5000 0.4940 -0.6903
H -0.4945 3.1746 -2.5243
H -2.7570 -0.5466 -0.8690
H 3.8620 0.2649 0.2515
H -1.9202 0.2704 1.7693
H -3.2119 2.3057 -1.6540
H 3.2722 -3.1483 -0.9966
C 2.4051 -1.9325 1.2240
C -1.3847 -3.6195 1.2081
H -1.6295 2.7652 1.6429
H 1.3084 2.0257 1.8355
C -0.5644 2.1152 -2.2576
H -0.6671 -4.2793 0.7227
H 0.0649 -2.1248 -2.1232
H 0.5178 3.7862 -0.4102
C 2.3893 -2.5221 -1.1384
C -2.8422 1.3231 -1.9517
N -1.7498 1.5303 -2.8930
H 0.0952 -0.4869 -2.7516
H 1.5356 2.3742 -0.4544
H -0.6713 3.0206 3.9194
C -1.5928 -2.3654 0.3895
C 0.5795 2.7443 -0.0865
C 1.3531 -0.2603 -0.4126
C 0.5159 2.6744 1.4516
H 0.3343 1.6399 -2.6584
C -0.3773 -1.1381 -2.0192
H -1.4571 2.6409 -0.4472
O -0.3416 -1.7095 0.3204
H -1.7633 1.6347 3.8468
C -1.0031 0.7098 1.3699
Cl 2.5522 -0.7208 2.5415
C -0.8109 2.1082 1.9558
H -2.3255 -4.1556 1.3260
H -0.1887 0.0987 1.7602
H -1.4325 -1.2233 -2.2658
H 1.4393 0.4173 0.4336
H 1.6502 0.3140 -1.2929
H -0.0172 1.3830 3.8267
H 1.5067 -3.1345 -0.9637
C 3.7861 -0.6192 -0.3806
H 3.2488 -2.6071 1.3544
H -3.6613 0.8451 -2.4893

Harmonic vibrations (cm^-1): 34, 44, 61, 79, 85, 106, 127, 144, 152, 174, 194, 203, 212, 233, 238, 243, 254, 258, 268, 270, 281, 300, 303, 323, 332, 344, 359, 363, 370, 378, 397, 428, 442, 457, 468, 475, 492, 535, 566, 581, 603, 668, 701, 744, 756, 772, 798, 825, 836, 847, 860, 869, 885, 899, 911, 924, 930, 940, 951, 959, 965, 981, 1000, 1006, 1008, 1029, 1033, 1047, 1067, 1090, 1101, 1114, 1128, 1131, 1146, 1152, 1154, 1162, 1172, 1182, 1186, 1194, 1207, 1216, 1221, 1244, 1260, 1272, 1290, 1297, 1310, 1314, 1319, 1320, 1332, 1338, 1343, 1357, 1362, 1373, 1383, 1387, 1396, 1398, 1399, 1402, 1408, 1412, 1414, 1420, 1426, 1433, 1473, 1476, 1485, 1492, 1494, 1496, 1496, 1498, 1502, 1507, 1508, 1508, 1511, 1512, 1514, 1521, 1525, 1530, 1532, 1538, 2997, 3004, 3011, 3014, 3023, 3024, 3025, 3026, 3030, 3033, 3034, 3042, 3043, 3048, 3053, 3054, 3066, 3069, 3082, 3086, 3091, 3092, 3098, 3100, 3103, 3103, 3115, 3123, 3124, 3126, 3126, 3131, 3140, 3153, 3189, 3600
Zero-point energy: 334.3 kcal/mol
Entropy at 298.15 K (vibrations below 60 cm^-1 counted as 60): 657.4 J/(mol K)
Rotational constants (GHz): 0.312, 0.230, 0.203